Isomers of C20H28N2O2, calculated (isolated molecules, 298.15 K, machine-learned potential, ±0.3 kcal/mol)

| isomer | enthalpy above the lowest of these (kcal/mol) |
| --- | --- |
| O/N=C/[C@H]1C[C@@H](COc2cccc3c2NCC3)C[C@@H]2CCC[C@@H]2C1 | 2.1 |
| O/N=C/[C@H]1C[C@H](COc2cccc3c2NCC3)C[C@H]2CCC[C@@H]2C1 | 2.0 |
| O/N=C/[C@H]1C[C@@H](COc2cccc3c2NCC3)C[C@H]2CCC[C@@H]2C1 | 1.3 |
| O/N=C/[C@H]1C[C@H](COc2cccc3c2NCC3)C[C@@H]2CCC[C@H]2C1 | 0.0 |